Geometry, calculated (isolated molecules, Å, at the energy minimum)

CC/C=C/[C@@H]1C[C@@H]1CC, C9H16

25
C9H16
H -0.6473 1.7768 2.2422
H 0.3833 3.1669 1.9565
H 1.3495 0.4483 2.9684
C 0.0269 0.3745 -1.5391
C -0.0455 -2.6683 -0.1425
C -0.3930 -1.0082 -1.9953
H 0.6878 -3.2180 -0.7334
C 0.3573 2.0744 1.9371
H -1.7957 -1.4487 -0.4438
H 0.4933 -1.9366 0.4591
H -0.5312 -3.3746 0.5298
C 0.6124 1.5938 0.5431
H -2.1141 0.3701 -2.1142
H 1.2066 1.9216 3.9321
H -0.9767 0.5035 -3.5312
C -1.1221 0.1942 -2.5074
H 0.2954 -1.4720 -2.6915
C -0.2347 0.8456 -0.1679
H -1.1867 0.5738 0.2785
H 2.3951 1.8246 2.6342
C -1.0547 -1.9745 -1.0480
H 0.9498 0.7431 -1.9672
H 1.5662 1.8697 0.1002
C 1.3858 1.5364 2.9290
H -1.6076 -2.7164 -1.6287

Rotational constants (GHz): 2.451, 0.809, 0.657

CC/C=C\[C@@H]1C[C@@H]1CC, C9H16

25
C9H16
H -1.6174 0.9058 2.0057
H -1.2424 3.2771 0.1043
C -1.0793 1.7939 1.6711
H 0.4147 -3.4006 -2.6629
H 0.9773 2.2968 1.1360
C -0.2981 -0.8055 0.2662
H -1.7613 1.6625 -0.3736
C -1.7644 2.3822 0.4446
H -1.1190 2.5049 2.4995
C 0.3597 1.4453 1.3957
H 1.7826 -3.0415 -1.6154
H -2.7971 2.6566 0.6563
H -1.1966 -2.1459 -1.0390
C 0.5503 -1.3190 -2.0744
H 1.5765 0.2600 -0.0025
H 0.4559 -0.2307 2.8297
H -1.0574 -1.0261 1.0083
C 1.1828 -2.6599 -2.4406
C 1.0521 0.3457 2.1356
H 1.3288 -0.5849 -1.8726
C 0.7339 0.1681 0.6666
C -0.3793 -1.4437 -0.9072
H 2.0858 0.4723 2.4190
H -0.0120 -0.9460 -2.9345
H 1.8239 -2.5673 -3.3162

Rotational constants (GHz): 2.842, 0.779, 0.680

CN[C@@]12CCCC[C@@]1(NO)CCCS2, C10H20N2OS

34
C10H20N2OS
H -0.1121 1.6031 -2.9495
H 1.8297 0.3994 -2.1648
H -0.5625 3.0751 -2.0791
H -1.7332 1.7675 -2.2602
H -3.6924 0.5669 1.1066
H 1.9966 0.9028 0.4951
H 3.4018 -0.7385 -0.6587
H -2.0991 0.9821 2.9720
C -1.7992 0.3442 2.1370
C 2.3357 -0.9494 -0.5645
N -0.2742 1.4663 -0.8046
C 0.2374 -0.3416 0.7513
C -0.2994 0.5067 1.9058
C -0.4571 0.0291 -0.5963
C 1.6183 -0.6339 -1.8744
H 0.2040 -2.3279 0.2769
H 2.2230 -0.4752 1.5397
H 0.2443 0.2174 2.8068
H 2.2561 -2.0192 -0.3521
H 1.9997 -1.2653 -2.6779
H -2.4696 1.7605 0.6455
H -0.0693 1.5537 1.7087
N -0.0953 -1.7496 1.0517
S -2.2498 -0.3095 -0.5195
H 0.6881 1.7149 -0.6271
H -2.0188 -0.6874 2.4130
C 1.7589 -0.1585 0.6067
H 0.1131 -2.5105 2.7695
H -0.3943 -0.5426 -2.6724
C -2.6299 0.7178 0.9186
C 0.1093 -0.8210 -1.7459
C -0.6815 1.9937 -2.0983
H -0.1320 -1.8746 -1.5875
O 0.7535 -2.1965 2.1281

Rotational constants (GHz): 0.767, 0.707, 0.484

CN[C@@]12CCCC[C@]1(NO)CCCS2, C10H20N2OS

34
C10H20N2OS
H 0.5527 -2.8259 -0.9352
H -0.7434 -1.1923 3.2799
C 1.1093 -0.1405 -1.5214
H -1.4605 0.7713 -2.2742
H -2.2764 2.1273 -1.5336
H 1.6167 0.6046 -2.1341
N 1.6943 1.1671 0.5180
H -1.2053 -1.4504 -0.8348
C -1.6462 1.2638 -1.3165
C -1.4671 -0.8486 0.0359
H 0.2987 0.9001 2.2211
H 0.2121 2.3661 -1.4200
C -1.2269 -0.2666 2.9514
H -2.6976 0.8430 0.5091
H -0.5442 2.3526 0.1736
N -0.5258 0.4254 1.8821
H -2.2442 -0.5067 2.6452
H 2.5114 2.8111 0.0629
C -0.1891 -0.3319 0.7006
H -3.2691 -0.0926 -0.8683
H 0.2639 -0.5023 -2.1075
C -2.3757 0.3039 -0.3832
H 2.9645 -0.9536 -0.7612
H 2.1084 -3.1996 -0.2035
C 2.0564 -1.3044 -1.2563
O 2.5380 1.9451 -0.3482
H 2.3659 -1.7277 -2.2149
S 0.8920 -1.7720 1.2005
H -1.9762 -1.5191 0.7274
C 0.5886 0.5967 -0.2737
C -0.3320 1.7454 -0.7065
H -1.2931 0.4084 3.8018
H 2.2901 0.3941 0.8013
C 1.4097 -2.3916 -0.4177

Rotational constants (GHz): 0.712, 0.660, 0.530

C=CCN(C=O)CC(C)C, C8H15NO

25
C8H15NO
H -0.6732 -1.8085 1.3305
H 2.5342 1.0184 -3.1186
H 0.1056 0.7616 -3.1386
O -2.7526 -1.3835 -1.6356
C 0.7201 0.1481 -2.4892
H -2.9170 -0.0178 -0.1438
C -2.2910 -0.5655 -0.8639
C 2.0425 0.3017 -2.4773
H 2.6684 -0.3010 -1.8313
H 1.2697 2.0201 1.8043
C -0.5276 0.7370 0.2190
H 0.7058 -1.4219 -1.0453
H -1.4130 1.1910 0.6702
H 1.3825 0.8113 3.0839
H 0.2226 -1.4472 2.8069
H -0.1459 1.6352 2.7868
C -0.0080 -0.8498 -1.6430
C 0.7363 1.2109 2.3035
N -0.9848 -0.2104 -0.7770
H -0.5699 -1.5469 -2.2628
C 0.3327 0.1199 1.3206
H 0.0328 1.5338 -0.2754
H -1.3144 -0.6446 2.4902
C -0.3985 -1.0141 2.0236
H 1.2428 -0.2777 0.8621

Rotational constants (GHz): 1.365, 1.028, 0.670

COC/C=C/OCOc1ccccc1, C11H14O3

28
C11H14O3
H -0.7421 1.0400 3.6166
C -1.4260 0.8162 1.1665
C -1.1994 1.3910 -1.1061
C 1.3385 -1.9945 -3.3010
C -0.2610 1.3331 1.5556
H -1.8518 1.3959 -1.9776
C -1.0352 -2.2946 -3.1189
C 0.0942 1.3930 2.9999
C -1.1407 -1.1213 -2.3733
H 2.1245 -0.2290 -2.3426
H -1.9285 -2.8679 -3.3223
H -0.9587 2.4031 -0.7841
H 0.9008 0.3524 5.2585
H 0.2648 -3.6507 -4.1560
O 1.2400 0.5953 3.2278
C 1.2496 -0.8210 -2.5690
H 0.4713 1.6903 0.8463
C 0.0088 -0.3831 -2.1124
O 0.0270 0.7939 -1.4065
H -2.1303 0.3989 1.8725
H 1.9382 1.7265 4.8181
C 1.6738 0.6953 4.5632
O -1.9208 0.7280 -0.1016
H 2.5517 0.0651 4.6676
H -2.0991 -0.8157 -1.9841
C 0.1943 -2.7365 -3.5851
H 0.3117 2.4261 3.3004
H 2.3041 -2.3297 -3.6523

Rotational constants (GHz): 1.225, 0.299, 0.265